Bonds broken and formed, calculated (isolated molecules, 298.15 K, bond dissociation enthalpies in kcal/mol, from a machine-learned potential, ±0.5 kcal/mol)

Nc1nc([N+](=O)[O-])co1 + hydrogen, [H][H] -> O=[NH+][O-] + Nc1ncco1
Broken: N-C in Nc1nc([N+](=O)[O-])co1 75.0, H-H in hydrogen, [H][H] 104.1
Formed: N-H in O=[NH+][O-] 70.4, C-H in Nc1ncco1 118.8
ΔH = 179.1 - 189.2 = -10.1 kcal/mol

Nc1ncco1 + hydrogen peroxide, OO -> hydroxylamine, NO + Oc1ncco1
Broken: N-C in Nc1ncco1 115.2, O-O in hydrogen peroxide, OO 50.1
Formed: N-O in hydroxylamine, NO 63.6, C-O in Oc1ncco1 121.8
ΔH = 165.3 - 185.4 = -20.1 kcal/mol

O=C(O)c1coc(C(F)(F)F)n1 + methane, C -> CC(=O)c1coc(C(F)(F)F)n1 + water, O
Broken: C-O in O=C(O)c1coc(C(F)(F)F)n1 110.0, C-H in methane, C 104.7
Formed: C-C in CC(=O)c1coc(C(F)(F)F)n1 89.0, O-H in water, O 118.6
ΔH = 214.7 - 207.6 = 7.1 kcal/mol

O=C(O)c1coc(C2CC2)n1 + ammonia, N -> hydroxylamine, NO + O=Cc1coc(C2CC2)n1
Broken: O-C in O=C(O)c1coc(C2CC2)n1 110.0, N-H in ammonia, N 107.2
Formed: O-N in hydroxylamine, NO 63.6, C-H in O=Cc1coc(C2CC2)n1 91.7
ΔH = 217.2 - 155.3 = 61.9 kcal/mol